**Computed heats of reaction (isolated molecules, 298.15 K, machine-learned potential, ±3 kJ/mol)**

| reaction | ΔH (kJ/mol) |
| --- | --- |
| O=C(CF)CC(F)(F)F + methylamine (CN) ⇌ CN=C(CF)CC(F)(F)F + water (O) | -12 |
| O=C(CF)CC(F)(F)F + methanol (CO) ⇌ COC(O)(CF)CC(F)(F)F | -50 |
| OCc1nc(Br)c[nH]1 + chlorine (ClCl) ⇌ OCc1nc(Br)c(Cl)[nH]1 + hydrogen chloride (Cl) | -105 |
| OCc1nc(Br)c[nH]1 + nitric acid (O[N+](=O)[O-]) ⇌ O=[N+]([O-])c1[nH]c(CO)nc1Br + water (O) | -109 |